**Bond dissociation enthalpies of CC(Cc1nnc2ccccc2n1)[Si](C)(C)C(=O)C1CCCC1N, calculated (isolated molecules, 298.15 K, ±3 kJ/mol)**

bond: radicals formed | bond dissociation enthalpy (kJ/mol)
- C-C: [CH3] + C[Si](C)([CH]Cc1nnc2ccccc2n1)C(=O)C1CCCC1N | 354.4
- C-C: C[CH][Si](C)(C)C(=O)C1CCCC1N + [CH2]c1nnc2ccccc2n1 | 328.8
- C-C: [CH2]C(C)[Si](C)(C)C(=O)C1CCCC1N + [c]1nnc2ccccc2n1 | 446.2
- C-Si: C[CH]Cc1nnc2ccccc2n1 + C[Si](C)C(=O)C1CCCC1N | 370.3
- C-Si: CC(Cc1nnc2ccccc2n1)[Si](C)C(=O)C1CCCC1N + [CH3] | 389.3
- C-Si: CC(Cc1nnc2ccccc2n1)[Si](C)C + NC1CCCC1[C]=O | 337.8
- C-C: CC(Cc1nnc2ccccc2n1)[Si](C)(C)[C]=O + NC1[CH]CCC1 | 317.2
- C-N: CC(Cc1nnc2ccccc2n1)[Si](C)(C)C(=O)C1[CH]CCC1 + [NH2] | 357.0
- C-H: [CH2]C(Cc1nnc2ccccc2n1)[Si](C)(C)C(=O)C1CCCC1N + [H] | 412.4
- C-H: C[C](Cc1nnc2ccccc2n1)[Si](C)(C)C(=O)C1CCCC1N + [H] | 388.3
- C-H: CC([CH]c1nnc2ccccc2n1)[Si](C)(C)C(=O)C1CCCC1N + [H] | 357.8
- C-H: CC(Cc1nnc2[c]cccc2n1)[Si](C)(C)C(=O)C1CCCC1N + [H] | 480.3
- C-H: CC(Cc1nnc2c[c]ccc2n1)[Si](C)(C)C(=O)C1CCCC1N + [H] | 473.5
- C-H: CC(Cc1nnc2cc[c]cc2n1)[Si](C)(C)C(=O)C1CCCC1N + [H] | 471.7
- C-H: CC(Cc1nnc2ccc[c]c2n1)[Si](C)(C)C(=O)C1CCCC1N + [H] | 481.0
- C-H: [CH2][Si](C)(C(=O)C1CCCC1N)C(C)Cc1nnc2ccccc2n1 + [H] | 424.1
- C-H: CC(Cc1nnc2ccccc2n1)[Si](C)(C)C(=O)[C]1CCCC1N + [H] | 359.9
- C-H: CC(Cc1nnc2ccccc2n1)[Si](C)(C)C(=O)C1[CH]CCC1N + [H] | 408.6
- C-H: CC(Cc1nnc2ccccc2n1)[Si](C)(C)C(=O)C1C[CH]CC1N + [H] | 409.9
- C-H: CC(Cc1nnc2ccccc2n1)[Si](C)(C)C(=O)C1CC[CH]C1N + [H] | 409.1
- C-H: CC(Cc1nnc2ccccc2n1)[Si](C)(C)C(=O)C1CCC[C]1N + [H] | 378.1
- N-H: CC(Cc1nnc2ccccc2n1)[Si](C)(C)C(=O)C1CCCC1[NH] + [H] | 420.8